**Reaction enthalpies from bond strengths, computed (isolated molecules, 298.15 K, bond dissociation enthalpies in kcal/mol, ±0.5 kcal/mol)**

Sc1cnco1 + ClCl (chlorine) → Sc1ocnc1Cl + Cl (hydrogen chloride); broken C-H in Sc1cnco1 119.7, Cl-Cl in ClCl (chlorine) 57.8; formed C-Cl in Sc1ocnc1Cl 100.7, H-Cl in Cl (hydrogen chloride) 103.0; ΔH 177.5 - 203.7 = -26.2 kcal/mol

CC(=O)Nc1cccnc1CN + [H][H] (hydrogen) → NCc1ncccc1N + CC=O (acetaldehyde); broken N-C in CC(=O)Nc1cccnc1CN 86.4, H-H in [H][H] (hydrogen) 104.1; formed N-H in NCc1ncccc1N 93.3, C-H in CC=O (acetaldehyde) 89.1; ΔH 190.5 - 182.4 = 8.1 kcal/mol

C=Cc1cccc(C(=O)OCBr)c1 + F (hydrogen fluoride) → C=CF + O=C(OCBr)c1ccccc1; broken C-C in C=Cc1cccc(C(=O)OCBr)c1 116.2, F-H in F (hydrogen fluoride) 136.3; formed C-F in C=CF 124.1, C-H in O=C(OCBr)c1ccccc1 113.1; ΔH 252.5 - 237.2 = 15.3 kcal/mol